# Computed conformers (isolated molecules, atoms numbered as in the SMILES, hydrogens last, ±0.004 eV)

## C[S@](=O)[C@@H]1C[C@H]1c1ccncc1

| conformer | shape | relative energy (eV) |
| --- | --- | --- |
| 1 | C1-S2-C4-C5 147°; C5-C6-C7-C8 -48° | 0.000 |
| 2 | C1-S2-C4-C5 -94°; C5-C6-C7-C8 -41° | 0.042 |
| 3 | C1-S2-C4-C5 -93°; C5-C6-C7-C8 -51° | 0.044 |

## NC[C@H](CCl)C(F)(F)F

| conformer | shape | relative energy (eV) |
| --- | --- | --- |
| 1 | H10-N1-C2-C3 78°; N1-C2-C3-C4 52°; C2-C3-C4-Cl5 67°; C2-C3-C6-F7 -54° | 0.000 |
| 2 | H10-N1-C2-C3 -76°; N1-C2-C3-C4 -161°; C2-C3-C4-Cl5 70°; C2-C3-C6-F7 -54° | 0.041 |
| 3 | H10-N1-C2-C3 167°; N1-C2-C3-C4 -68°; C2-C3-C4-Cl5 156°; C2-C3-C6-F7 57° | 0.068 |
| 4 | H10-N1-C2-C3 -55°; N1-C2-C3-C4 -54°; C2-C3-C4-Cl5 -51°; C2-C3-C6-F7 -63° | 0.079 |
| 5 | H10-N1-C2-C3 74°; N1-C2-C3-C4 48°; C2-C3-C4-Cl5 152°; C2-C3-C6-F7 -58° | 0.081 |

## Fc1ccc(CO/C=C\c2ccc(Cl)cc2)cc1

| conformer | shape | relative energy (eV) |
| --- | --- | --- |
| 1 | C4-C5-C6-O7 -27°; C5-C6-O7-C8 -71°; C6-O7-C8-C9 160°; C8-C9-C10-C11 -173° | 0.000 |
| 2 | C4-C5-C6-O7 -27°; C5-C6-O7-C8 -72°; C6-O7-C8-C9 158°; C8-C9-C10-C11 5° | 0.001 |
| 3 | C4-C5-C6-O7 147°; C5-C6-O7-C8 -68°; C6-O7-C8-C9 168°; C8-C9-C10-C11 6° | 0.001 |
| 4 | C4-C5-C6-O7 144°; C5-C6-O7-C8 -69°; C6-O7-C8-C9 159°; C8-C9-C10-C11 -171° | 0.002 |
| 5 | C4-C5-C6-O7 -36°; C5-C6-O7-C8 -68°; C6-O7-C8-C9 174°; C8-C9-C10-C11 -177° | 0.003 |

## C[C@H](CO)P(C)(C)=O

| conformer | shape | relative energy (eV) |
| --- | --- | --- |
| 1 | C1-C2-C3-O4 167°; C2-C3-O4-H15 54°; C1-C2-P5-C6 -71°; hydrogen bond O4-H···O8 1.92 Å | 0.000 |
| 2 | C1-C2-C3-O4 -55°; C2-C3-O4-H15 -55°; C1-C2-P5-C6 -47°; hydrogen bond O4-H···O8 1.94 Å | 0.011 |
| 3 | C1-C2-C3-O4 -59°; C2-C3-O4-H15 -161°; C1-C2-P5-C6 42° | 0.141 |
| 4 | C1-C2-C3-O4 172°; C2-C3-O4-H15 167°; C1-C2-P5-C6 -52° | 0.151 |

## O=C(/C=C/Br)CC(F)(F)F

| conformer | shape | relative energy (eV) |
| --- | --- | --- |
| 1 | O1-C2-C3-C4 0°; O1-C2-C6-C7 -110°; C2-C6-C7-F8 55° | 0.000 |
| 2 | O1-C2-C3-C4 180°; O1-C2-C6-C7 -93°; C2-C6-C7-F8 -64° | 0.015 |
| 3 | O1-C2-C3-C4 0°; O1-C2-C6-C7 0°; C2-C6-C7-F8 -61° | 0.022 |
| 4 | O1-C2-C3-C4 180°; O1-C2-C6-C7 1°; C2-C6-C7-F8 180° | 0.032 |
| 5 | O1-C2-C3-C4 -1°; O1-C2-C6-C7 -51°; C2-C6-C7-F8 68° | 0.064 |

## CC(C)CNCC#N

| conformer | shape | relative energy (eV) |
| --- | --- | --- |
| 1 | C1-C2-C4-N5 -173°; C2-C4-N5-C6 -179°; C4-N5-C6-C7 -58° | 0.000 |
| 2 | C1-C2-C4-N5 63°; C2-C4-N5-C6 178°; C4-N5-C6-C7 60° | 0.003 |
| 3 | C1-C2-C4-N5 -179°; C2-C4-N5-C6 70°; C4-N5-C6-C7 54° | 0.015 |
| 4 | C1-C2-C4-N5 61°; C2-C4-N5-C6 177°; C4-N5-C6-C7 60° | 0.023 |
| 5 | C1-C2-C4-N5 -179°; C2-C4-N5-C6 67°; C4-N5-C6-C7 -75° | 0.056 |